## Electron affinities of radicals, calculated (gas phase, 298.15 K, machine-learned potential, ±0.5 kcal/mol)

radical,anion,electron affinity (kcal/mol)
CC(C)N1CCC(C[O])CC1,CC(C)N1CCC(C[O-])CC1,43.7
CC(C)N1CCC([NH])CC1,CC(C)N1CCC([NH-])CC1,20.9
CC(C)N1CC[C](S(C)(=O)=O)CC1,CC(C)N1CC[C-](S(C)(=O)=O)CC1,42.8
[CH2]S(=O)(=O)C1CCN(C(C)C)CC1,[CH2-]S(=O)(=O)C1CCN(C(C)C)CC1,52.6
CC(C)N1CCC([S])CC1,CC(C)N1CCC([S-])CC1,48.9